## Bond dissociation enthalpy by substituent (calculated, isolated molecules, 298.15 K, ±0.4 kcal/mol)

substituent: molecule | product | bond dissociation enthalpy (kcal/mol)
- 2-hydroxyethyl: O=C(Cl)CCCO | O=[C]CCCO + [Cl] | 84.8
- methoxycarbonyl: COC(=O)CC(=O)Cl | COC(=O)C[C]=O + [Cl] | 83.4
- methyl: CCC(=O)Cl | CC[C]=O + [Cl] | 84.7
- formyl: O=CCC(=O)Cl | O=[C]CC=O + [Cl] | 83.2
- hydroxymethyl: O=C(Cl)CCO | O=[C]CCO + [Cl] | 84.6
- aminomethyl: NCCC(=O)Cl | NCC[C]=O + [Cl] | 84.8
- dihydroxyboryl: O=C(Cl)CB(O)O | O=[C]CB(O)O + [Cl] | 84.3
- 4-chlorophenyl: O=C(Cl)Cc1ccc(Cl)cc1 | O=[C]Cc1ccc(Cl)cc1 + [Cl] | 84.1
- fluoro: O=C(Cl)CF | O=[C]CF + [Cl] | 83.6
- cyclobutyl: O=C(Cl)CC1CCC1 | O=[C]CC1CCC1 + [Cl] | 84.8
- amino: NCC(=O)Cl | NC[C]=O + [Cl] | 84.4
- isopropenyl: C=C(C)CC(=O)Cl | C=C(C)C[C]=O + [Cl] | 84.1
- dimethylphosphino: CP(C)CC(=O)Cl | CP(C)C[C]=O + [Cl] | 84.2
- carboxy: O=C(O)CC(=O)Cl | O=[C]CC(=O)O + [Cl] | 83.2
- isopropyl: CC(C)CC(=O)Cl | CC(C)C[C]=O + [Cl] | 84.7
- 2-furyl: O=C(Cl)Cc1ccco1 | O=[C]Cc1ccco1 + [Cl] | 84.2
- cyano: N#CCC(=O)Cl | N#CC[C]=O + [Cl] | 83.1
- methylsulfinyl: CS(=O)CC(=O)Cl | CS(=O)C[C]=O + [Cl] | 82.5
- 4-(trifluoromethyl)phenyl: O=C(Cl)Cc1ccc(C(F)(F)F)cc1 | O=[C]Cc1ccc(C(F)(F)F)cc1 + [Cl] | 83.9
- 4-fluorophenyl: O=C(Cl)Cc1ccc(F)cc1 | O=[C]Cc1ccc(F)cc1 + [Cl] | 84.2
- propynyl: CC#CCC(=O)Cl | CC#CC[C]=O + [Cl] | 84.0
- 4-methylphenyl: Cc1ccc(CC(=O)Cl)cc1 | Cc1ccc(C[C]=O)cc1 + [Cl] | 84.3
- acetoxy: CC(=O)OCC(=O)Cl | CC(=O)OC[C]=O + [Cl] | 84.2
- difluoromethyl: O=C(Cl)CC(F)F | O=[C]CC(F)F + [Cl] | 84.0
- trimethylsilyl: C[Si](C)(C)CC(=O)Cl | C[Si](C)(C)C[C]=O + [Cl] | 84.6
- vinyl: C=CCC(=O)Cl | C=CC[C]=O + [Cl] | 84.2
- ethyl: CCCC(=O)Cl | CCC[C]=O + [Cl] | 84.7
- 4-methoxyphenyl: COc1ccc(CC(=O)Cl)cc1 | COc1ccc(C[C]=O)cc1 + [Cl] | 84.4
- silyl: O=C(Cl)C[SiH3] | O=[C]C[SiH3] + [Cl] | 84.0
- mercapto: O=C(Cl)CS | O=[C]CS + [Cl] | 82.9
- hydroxy: O=C(Cl)CO | O=[C]CO + [Cl] | 84.8
- oxiranyl: O=C(Cl)CC1CO1 | O=[C]CC1CO1 + [Cl] | 84.3
- 4-nitrophenyl: O=C(Cl)Cc1ccc([N+](=O)[O-])cc1 | O=[C]Cc1ccc([N+](=O)[O-])cc1 + [Cl] | 83.6
- fluoromethyl: O=C(Cl)CCF | O=[C]CCF + [Cl] | 84.2
- chloro: O=C(Cl)CCl | O=[C]CCl + [Cl] | 82.4
- phenyl: O=C(Cl)Cc1ccccc1 | O=[C]Cc1ccccc1 + [Cl] | 84.2
- tert-butyl: CC(C)(C)CC(=O)Cl | CC(C)(C)C[C]=O + [Cl] | 84.1
- chloromethyl: O=C(Cl)CCCl | O=[C]CCCl + [Cl] | 84.1
- dimethylamino: CN(C)CC(=O)Cl | CN(C)C[C]=O + [Cl] | 83.4
- methylthio: CSCC(=O)Cl | CSC[C]=O + [Cl] | 83.4

- mercapto: COCC(C)(C)S | COC[C](C)S + [CH3] | 84.1
- acetamido: COCC(C)(C)NC(C)=O | COC[C](C)NC(C)=O + [CH3] | 84.3
- phenyl: COCC(C)(C)c1ccccc1 | COC[C](C)c1ccccc1 + [CH3] | 77.3
- carbamoyl: COCC(C)(C)C(N)=O | COC[C](C)C(N)=O + [CH3] | 83.2
- fluoro: COCC(C)(C)F | COC[C](C)F + [CH3] | 91.9
- methyl: COCC(C)(C)C | COC[C](C)C + [CH3] | 88.6
- dimethylamino: COCC(C)(C)N(C)C | COC[C](C)N(C)C + [CH3] | 79.6
- hydroxymethyl: COCC(C)(C)CO | COC[C](C)CO + [CH3] | 89.2
- cyclopropyl: COCC(C)(C)C1CC1 | COC[C](C)C1CC1 + [CH3] | 85.8
- trifluoromethyl: COCC(C)(C)C(F)(F)F | COC[C](C)C(F)(F)F + [CH3] | 90.3
- tert-butyl: COCC(C)(C)C(C)(C)C | COC[C](C)C(C)(C)C + [CH3] | 84.6
- methoxycarbonyl: COCC(C)(C)C(=O)OC | COC[C](C)C(=O)OC + [CH3] | 82.0
- aminomethyl: COCC(C)(C)CN | COC[C](C)CN + [CH3] | 89.0
- bromo: COCC(C)(C)Br | COC[C](C)Br + [CH3] | 89.5
- acetyl: COCC(C)(C)C(C)=O | COC[C](C)C(C)=O + [CH3] | 79.6
- formyl: COCC(C)(C)C=O | COC[C](C)C=O + [CH3] | 78.2
- isopropyl: COCC(C)(C)C(C)C | COC[C](C)C(C)C + [CH3] | 86.7
- acetoxy: COCC(C)(C)OC(C)=O | COC[C](C)OC(C)=O + [CH3] | 89.8
- ethyl: CCC(C)(C)COC | CC[C](C)COC + [CH3] | 88.1
- methylsulfonyl: COCC(C)(C)S(C)(=O)=O | COC[C](C)S(C)(=O)=O + [CH3] | 89.6
- cyano: COCC(C)(C)C#N | COC[C](C)C#N + [CH3] | 81.4
- nitro: COCC(C)(C)[N+](=O)[O-] | COC[C](C)[N+](=O)[O-] + [CH3] | 85.8
- amino: COCC(C)(C)N | COC[C](C)N + [CH3] | 82.4
- methylthio: COCC(C)(C)SC | COC[C](C)SC + [CH3] | 82.5
- hydroxy: COCC(C)(C)O | COC[C](C)O + [CH3] | 86.1
- methoxy: COCC(C)(C)OC | COC[C](C)OC + [CH3] | 85.7
- carboxy: COCC(C)(C)C(=O)O | COC[C](C)C(=O)O + [CH3] | 81.5
- chloro: COCC(C)(C)Cl | COC[C](C)Cl + [CH3] | 88.8
- benzyl: COCC(C)(C)Cc1ccccc1 | COC[C](C)Cc1ccccc1 + [CH3] | 88.5
- vinyl: C=CC(C)(C)COC | C=C[C](C)COC + [CH3] | 74.6
- ethynyl: C#CC(C)(C)COC | C#C[C](C)COC + [CH3] | 77.8
- H: COCC(C)C | C[CH]COC + [CH3] | 89.5

- acetamido: CC(=O)Nc1cnccc1C#N | CC(=O)Nc1[c]nccc1C#N + [H] | 108.4
- tert-butyl: CC(C)(C)c1cnccc1C#N | CC(C)(C)c1[c]nccc1C#N + [H] | 106.0
- carbamoyl: N#Cc1ccncc1C(N)=O | N#Cc1ccn[c]c1C(N)=O + [H] | 107.7
- hydroxy: N#Cc1ccncc1O | N#Cc1ccn[c]c1O + [H] | 108.3
- isopropyl: CC(C)c1cnccc1C#N | CC(C)c1[c]nccc1C#N + [H] | 106.6
- phenyl: N#Cc1ccncc1-c1ccccc1 | N#Cc1ccn[c]c1-c1ccccc1 + [H] | 107.7
- amino: N#Cc1ccncc1N | N#Cc1ccn[c]c1N + [H] | 106.6
- bromo: N#Cc1ccncc1Br | N#Cc1ccn[c]c1Br + [H] | 109.0
- trifluoromethyl: N#Cc1ccncc1C(F)(F)F | N#Cc1ccn[c]c1C(F)(F)F + [H] | 109.1
- cyclopropyl: N#Cc1ccncc1C1CC1 | N#Cc1ccn[c]c1C1CC1 + [H] | 105.7
- acetyl: CC(=O)c1cnccc1C#N | CC(=O)c1[c]nccc1C#N + [H] | 107.2
- chloro: N#Cc1ccncc1Cl | N#Cc1ccn[c]c1Cl + [H] | 109.1
- acetoxy: CC(=O)Oc1cnccc1C#N | CC(=O)Oc1[c]nccc1C#N + [H] | 108.7
- methyl: Cc1cnccc1C#N | Cc1[c]nccc1C#N + [H] | 107.8
- hydroxymethyl: N#Cc1ccncc1CO | N#Cc1ccn[c]c1CO + [H] | 108.2
- H: N#Cc1ccncc1 | N#Cc1c[c]ncc1 + [H] | 108.1
- nitro: N#Cc1ccncc1[N+](=O)[O-] | N#Cc1ccn[c]c1[N+](=O)[O-] + [H] | 109.9
- methoxy: COc1cnccc1C#N | COc1[c]nccc1C#N + [H] | 105.9
- methoxycarbonyl: COC(=O)c1cnccc1C#N | COC(=O)c1[c]nccc1C#N + [H] | 109.2
- methylthio: CSc1cnccc1C#N | CSc1[c]nccc1C#N + [H] | 108.8
- benzyl: N#Cc1ccncc1Cc1ccccc1 | N#Cc1ccn[c]c1Cc1ccccc1 + [H] | 107.6
- ethyl: CCc1cnccc1C#N | CCc1[c]nccc1C#N + [H] | 107.6
- mercapto: N#Cc1ccncc1S | N#Cc1ccn[c]c1S + [H] | 107.8
- formyl: N#Cc1ccncc1C=O | N#Cc1ccn[c]c1C=O + [H] | 109.4
- cyano: N#Cc1ccncc1C#N | N#Cc1[c]nccc1C#N + [H] | 109.4
- aminomethyl: N#Cc1ccncc1CN | N#Cc1ccn[c]c1CN + [H] | 107.8
- vinyl: C=Cc1cnccc1C#N | C=Cc1[c]nccc1C#N + [H] | 106.4
- dimethylamino: CN(C)c1cnccc1C#N | CN(C)c1[c]nccc1C#N + [H] | 105.6
- ethynyl: C#Cc1cnccc1C#N | C#Cc1[c]nccc1C#N + [H] | 108.9
- fluoro: N#Cc1ccncc1F | N#Cc1ccn[c]c1F + [H] | 108.8
- carboxy: N#Cc1ccncc1C(=O)O | N#Cc1ccn[c]c1C(=O)O + [H] | 108.9
- methylsulfonyl: CS(=O)(=O)c1cnccc1C#N | CS(=O)(=O)c1[c]nccc1C#N + [H] | 110.4